**Computed geometry of C[C@@H](c1cccc(/N=C/[C@H]2CCCO2)c1)c1ncccn1, C17H19N3O (isolated molecules, Å, at the energy minimum)**

40
C17H19N3O
C -1.8512 -2.8726 0.6725
H 2.4294 4.3961 -1.2429
C -2.1936 1.7413 -1.2651
H -1.6488 -2.2599 3.3609
C -2.2855 -0.4469 0.4759
N 0.2071 1.6011 -1.3913
H -3.1100 -5.3392 -1.0104
H -2.1382 2.5743 -1.9512
C 1.1940 1.7166 -0.5998
N -0.5299 -3.0669 0.6046
H 5.5432 1.7685 -0.2865
H 4.7660 4.3620 0.1539
C -1.0619 0.0202 -0.0058
H 2.4001 3.7786 0.4148
C -1.0125 1.1177 -0.8629
C 4.3493 3.5995 -0.5004
C -2.3417 -1.6460 1.4029
H -0.1479 -0.4979 0.2549
N -2.7877 -3.6529 0.1208
H 2.5355 2.1801 -2.1691
H -0.5138 -1.2334 2.4883
C 2.5153 2.2225 -1.0782
H -3.3899 -1.8324 1.6332
H 4.7815 3.7173 -1.4941
C -0.1188 -4.1280 -0.0896
H 0.9516 -4.2798 -0.1462
C -3.4572 0.1970 0.0885
C -1.5679 -1.4004 2.6958
H 1.1296 1.4832 0.4686
H -1.9688 -0.5255 3.2054
H -0.6601 -5.8532 -1.2696
H -4.3249 1.7769 -1.0770
C -3.4089 1.2881 -0.7757
O 3.5461 1.3872 -0.5458
H -4.4097 -0.1668 0.4500
C -2.3507 -4.7089 -0.5653
H 4.5187 2.1566 1.1076
C 2.8275 3.6325 -0.5796
C 4.5870 2.1904 0.0170
C -1.0025 -4.9971 -0.7094

Rotational constants (GHz): 0.479, 0.155, 0.131